**Reaction thermochemistry (calculated, gas phase, 298.15 K, ±4 kJ/mol)**

reaction: type; ΔH (kJ/mol)
C=Cc1cc(C(=O)O)cc(C(F)(F)F)c1 + CN -> C=Cc1cc(C(=O)NC)cc(C(F)(F)F)c1 + O: condensation of the acid with methylamine; -26
C=Cc1cc(C(=O)OC)cc(C(C)(C)C)c1 + O -> COC(=O)c1cc(C(C)O)cc(C(C)(C)C)c1: addition of water to the C=C bond; -42